Geometry and vibrations (computed, isolated molecules, Å, at the energy minimum):

CC(=O)CC(=S)CC(=O)O, C6H8O3S:

18
C6H8O3S
O 1.214 -0.864 2.863
O -1.666 0.998 0.066
O 0.459 -1.522 0.864
H -1.626 -1.747 -1.138
H 1.864 1.229 1.786
H 0.115 1.298 1.580
C 1.168 1.125 -0.235
H -3.027 -0.658 -1.286
H 0.665 -0.584 -1.388
H 0.297 0.948 -2.167
C 0.271 0.419 -1.213
C -1.969 -0.775 -1.496
S 2.257 2.220 -0.732
C -1.180 0.286 -0.784
C 1.030 0.810 1.232
H -1.787 -0.738 -2.570
C 0.867 -0.645 1.583
H 1.046 -1.800 3.036

Vibrational wavenumbers, cm⁻¹: 26, 55, 62, 70, 144, 198, 219, 284, 309, 366, 410, 446, 502, 529, 607, 650, 668, 785, 826, 880, 904, 939, 996, 1040, 1139, 1179, 1191, 1201, 1260, 1263, 1328, 1367, 1397, 1420, 1436, 1439, 1476, 1486, 1774, 1806, 3041, 3044, 3052, 3099, 3118, 3143, 3166, 3765
Zero-point energy: 356 kJ/mol
Entropy at 298.15 K (vibrations below 60 cm^-1 counted as 60): 441.0 J/(mol K)
Rotational constants (GHz): 1.123, 1.052, 0.637

CC(=O)CC(=S)CCF, C6H9FOS:

18
C6H9FOS
H 1.231 -0.086 -0.347
C -0.467 0.261 -1.572
H 0.137 -0.512 -3.460
H 0.575 -0.665 3.161
H -0.692 1.168 1.072
F 1.692 0.525 1.988
C 0.480 0.281 2.631
C -0.642 0.224 1.614
C 0.167 0.438 -2.925
H 0.318 1.092 3.338
H -1.574 0.086 2.158
H -0.375 1.190 -3.490
H 0.588 -1.540 -1.112
S -0.986 -2.415 0.993
C -0.451 -0.922 0.656
O -1.524 0.772 -1.279
C 0.309 -0.619 -0.601
H 1.214 0.720 -2.824

Vibrational wavenumbers, cm⁻¹: 32, 40, 65, 112, 126, 150, 218, 303, 335, 396, 431, 468, 545, 655, 754, 821, 847, 875, 954, 983, 1040, 1048, 1088, 1170, 1177, 1194, 1258, 1272, 1315, 1357, 1367, 1398, 1418, 1453, 1474, 1481, 1486, 1520, 1775, 3032, 3046, 3067, 3071, 3104, 3118, 3124, 3134, 3166
Zero-point energy: 372 kJ/mol
Entropy at 298.15 K (vibrations below 60 cm^-1 counted as 60): 430.2 J/(mol K)
Rotational constants (GHz): 1.585, 0.939, 0.719

CC(=O)CC(=S)Cc1ccncc1, C10H11NOS:

24
C10H11NOS
H 0.059 1.602 -1.953
C -0.776 0.989 3.386
C 1.249 0.525 -0.545
C 0.259 0.733 2.495
H -0.873 0.580 -0.818
C 0.022 -0.516 -2.409
C 0.030 0.654 -1.423
O -0.355 -1.612 -2.062
C 0.538 -0.223 -3.787
C -1.136 -0.912 1.488
H -0.658 1.742 4.154
H 1.506 0.274 -3.718
H -3.063 -1.095 2.422
H -1.325 -1.675 0.744
H 0.954 -1.492 0.030
H 0.616 -1.140 -4.362
C 0.084 -0.245 1.520
N -1.949 0.350 3.367
C 1.174 -0.542 0.520
C -2.109 -0.583 2.426
H -0.142 0.471 -4.283
S 2.569 1.440 -0.774
H 1.187 1.285 2.564
H 2.139 -0.610 1.016

Vibrational wavenumbers, cm⁻¹: 23, 32, 48, 59, 87, 150, 169, 224, 276, 336, 368, 384, 399, 467, 502, 527, 576, 658, 677, 732, 766, 814, 826, 861, 894, 911, 936, 984, 1006, 1008, 1012, 1039, 1093, 1101, 1122, 1132, 1210, 1233, 1244, 1253, 1261, 1285, 1306, 1356, 1374, 1397, 1446, 1470, 1475, 1481, 1483, 1530, 1612, 1644, 1769, 3041, 3052, 3067, 3111, 3126, 3145, 3167, 3171, 3172, 3189, 3192
Zero-point energy: 499 kJ/mol
Entropy at 298.15 K (vibrations below 60 cm^-1 counted as 60): 475.9 J/(mol K)
Rotational constants (GHz): 1.153, 0.447, 0.350

CC(=O)CC(=S)OC(C)=O, C6H8O3S:

18
C6H8O3S
H 3.414 -0.739 0.853
O 1.276 0.868 -0.805
H -1.676 2.166 -0.400
C -1.044 -0.595 -0.908
C -1.295 0.225 0.347
H -1.972 -1.094 -1.182
C 1.656 -0.024 -0.104
S -0.214 -3.191 -1.228
H 2.180 -0.091 1.928
C 2.683 0.057 0.974
H -0.788 0.091 -1.716
H -3.093 1.123 -0.417
O -0.788 -0.046 1.411
C -2.213 1.401 0.163
O 1.206 -1.324 -0.210
H -2.505 1.798 1.129
C 0.013 -1.655 -0.780
H 3.161 1.029 0.948

Vibrational wavenumbers, cm⁻¹: 31, 51, 76, 95, 124, 128, 191, 217, 298, 335, 366, 443, 466, 509, 575, 604, 655, 804, 832, 859, 912, 988, 1022, 1037, 1072, 1168, 1184, 1221, 1236, 1304, 1373, 1399, 1407, 1438, 1474, 1478, 1484, 1486, 1778, 1830, 3044, 3066, 3070, 3116, 3121, 3145, 3168, 3186
Zero-point energy: 352 kJ/mol
Entropy at 298.15 K (vibrations below 60 cm^-1 counted as 60): 446.3 J/(mol K)
Rotational constants (GHz): 1.284, 1.046, 0.690

CC(=O)CC(=S)[Si](C)(C)C, C7H14OSSi:

24
C7H14OSSi
H 0.416 -1.394 2.768
H 0.892 0.674 -1.874
C -0.394 -1.022 -1.948
H 2.879 0.121 1.429
Si 0.454 0.455 1.138
H 0.873 1.684 3.228
C 0.263 1.863 2.342
H -1.623 -1.117 -3.676
C -0.175 0.480 -1.769
C -0.155 -1.145 1.872
O 0.408 -1.821 -1.519
H -0.046 -1.963 1.160
H -0.775 1.969 2.654
H -0.746 1.039 -2.508
H 2.334 -0.530 -0.121
C -0.646 0.831 -0.375
H 0.581 2.807 1.899
H -2.508 -0.894 -2.178
H -1.206 -1.064 2.152
S -2.141 1.435 -0.138
H 2.570 1.213 0.084
C 2.224 0.302 0.575
H -1.810 -2.498 -2.566
C -1.669 -1.424 -2.630

Vibrational wavenumbers, cm⁻¹: 34, 51, 69, 109, 139, 147, 161, 169, 176, 188, 194, 203, 211, 275, 293, 396, 461, 487, 545, 626, 657, 688, 705, 711, 771, 774, 807, 866, 872, 873, 904, 954, 1034, 1086, 1132, 1221, 1246, 1278, 1284, 1287, 1293, 1396, 1455, 1461, 1462, 1468, 1469, 1472, 1479, 1481, 1486, 1767, 3026, 3029, 3031, 3040, 3059, 3106, 3110, 3112, 3113, 3123, 3125, 3128, 3128, 3165
Zero-point energy: 509 kJ/mol
Entropy at 298.15 K (vibrations below 60 cm^-1 counted as 60): 500.2 J/(mol K)
Rotational constants (GHz): 1.212, 0.777, 0.592

CC(=O)CC(=S)c1ccncc1, C9H9NOS:

21
C9H9NOS
O 0.620 2.145 1.328
H -0.869 3.875 0.207
H 1.875 0.671 -0.304
C -0.135 -1.092 -0.152
C -0.318 3.304 -0.533
H -1.375 -4.229 0.119
C -0.870 -3.310 0.388
C 0.292 -2.148 1.959
H 1.297 1.567 -1.733
H 0.941 -0.164 1.485
H 0.713 -2.124 2.956
C -0.038 0.054 -1.087
H -1.259 -2.347 -1.492
S -1.029 0.215 -2.372
H -0.982 2.910 -1.301
C 0.439 2.192 0.133
C 0.432 -1.045 1.123
C 1.006 1.107 -0.791
C -0.805 -2.263 -0.516
H 0.402 3.955 -1.032
N -0.337 -3.272 1.615

Vibrational wavenumbers, cm⁻¹: 28, 49, 100, 116, 142, 166, 214, 269, 360, 384, 420, 447, 466, 532, 568, 651, 675, 734, 750, 807, 850, 894, 898, 950, 993, 1007, 1012, 1040, 1064, 1093, 1116, 1146, 1210, 1233, 1248, 1261, 1277, 1324, 1366, 1398, 1442, 1471, 1482, 1487, 1528, 1596, 1633, 1773, 3043, 3078, 3117, 3144, 3168, 3179, 3182, 3212, 3214
Zero-point energy: 425 kJ/mol
Entropy at 298.15 K (vibrations below 60 cm^-1 counted as 60): 442.2 J/(mol K)
Rotational constants (GHz): 1.328, 0.590, 0.432